Heats of reaction (computed, isolated molecules, 298.15 K, ±0.5 to 1 kcal/mol):

reaction                                                                                                 type                                                            heat of reaction (kcal/mol)
C=C(c1ccc(C)cc1[N+](=O)[O-])C1CC1 + O ⇌ C=C(c1ccc(C)cc1)C1CC1 + O[N+](=O)[O-]                            reverse of the nitration of the aromatic ring with nitric acid  26.7
C=C(c1ccc(C)cc1)C1CC1Cl + Cl ⇌ C=C(c1ccc(C)cc1)C1CC1 + ClCl                                              reverse of the chlorination of a saturated carbon               29.1
O=C(O)C(NCc1ccc([N+](=O)[O-])cc1)OC(F)(F)F + O ⇌ O=C(O)C(NCc1ccccc1)OC(F)(F)F + O[N+](=O)[O-]            reverse of the nitration of the aromatic ring with nitric acid  29.4
O=C(O)C(NC(Cl)c1ccccc1)OC(F)(F)F + Cl ⇌ O=C(O)C(NCc1ccccc1)OC(F)(F)F + ClCl                              reverse of the chlorination of a saturated carbon               30.4
COC(C)(O)CCc1cccc(S(C)(=O)=O)c1 ⇌ CC(=O)CCc1cccc(S(C)(=O)=O)c1 + CO                                      reverse of the addition of methanol to the carbonyl group       7.6
CC(=O)CCc1cccc(S(C)(=O)=O)c1Cl + Cl ⇌ CC(=O)CCc1cccc(S(C)(=O)=O)c1 + ClCl                                reverse of the chlorination of the aromatic ring                26.0
O=NC(O)(Cl)C[SiH3] + Cl ⇌ O=NC(O)C[SiH3] + ClCl                                                          reverse of the chlorination of a saturated carbon               31.9
O=NC(O)C([SiH3])Cl + Cl ⇌ O=NC(O)C[SiH3] + ClCl                                                          reverse of the chlorination of a saturated carbon               25.7
CC(=O)Nc1cc(C(C)=O)c([N+](=O)[O-])c(C(F)(F)F)n1 + O ⇌ CC(=O)Nc1cc(C(C)=O)cc(C(F)(F)F)n1 + O[N+](=O)[O-]  reverse of the nitration of the aromatic ring with nitric acid  15.8
CC(C)(C)CCC(O)C#N ⇌ CC(C)(C)CC=CC#N + O                                                                  reverse of the addition of water to the C=C bond                4.0
CC(C)(CCl)CC=CC#N + Cl ⇌ CC(C)(C)CC=CC#N + ClCl                                                          reverse of the chlorination of a saturated carbon               28.5
CC(N=O)[N+](=O)[O-] + Cc1ccc(C#N)cc1 ⇌ N#Cc1ccc(CC(N=O)[N+](=O)[O-])cc1 + C                              reverse of the exchange of groups with methane                  -1.8
N#Cc1ccc(CC(Cl)(N=O)[N+](=O)[O-])cc1 + Cl ⇌ N#Cc1ccc(CC(N=O)[N+](=O)[O-])cc1 + ClCl                      reverse of the chlorination of a saturated carbon               24.3
OB(O)N1c2nc[nH]c2CC1Cl + Cl ⇌ OB(O)N1CCc2[nH]cnc21 + ClCl                                                reverse of the chlorination of a saturated carbon               32.3
O=[N+]([O-])c1nc2c([nH]1)CCN2B(O)O + O ⇌ OB(O)N1CCc2[nH]cnc21 + O[N+](=O)[O-]                            reverse of the nitration of the aromatic ring with nitric acid  27.8